Conformers of COC/C=C/[C@H]1C[C@H]1COC (computed, isolated molecules, atoms numbered as in the SMILES, hydrogens last, ±0.1 kcal/mol):

| conformer | shape | relative energy (kcal/mol) |
| --- | --- | --- |
| 1 | C1-O2-C3-C4 -70°; O2-C3-C4-C5 122°; C4-C5-C6-C7 22°; C7-C8-C9-O10 150°; C8-C9-O10-C11 177° | 0.00 |
| 2 | C1-O2-C3-C4 -179°; O2-C3-C4-C5 0°; C4-C5-C6-C7 24°; C7-C8-C9-O10 153°; C8-C9-O10-C11 -178° | 0.93 |
| 3 | C1-O2-C3-C4 70°; O2-C3-C4-C5 -122°; C4-C5-C6-C7 -117°; C7-C8-C9-O10 159°; C8-C9-O10-C11 -176° | 1.06 |
| 4 | C1-O2-C3-C4 -176°; O2-C3-C4-C5 -122°; C4-C5-C6-C7 151°; C7-C8-C9-O10 12°; C8-C9-O10-C11 175° | 1.09 |
| 5 | C1-O2-C3-C4 -176°; O2-C3-C4-C5 -123°; C4-C5-C6-C7 -118°; C7-C8-C9-O10 160°; C8-C9-O10-C11 -174° | 1.12 |